Acidities, computed (gas phase, 298.15 K, ±1.9 kJ/mol)

C=C(C(=O)O)C1CC1:

ion formed: atom | deprotonation enthalpy (kJ/mol)
C=C(C(=O)[O-])C1CC1: O | 1434.2

NC1CCCC(C=O)O1:

NC1CCC[C-](C=O)O1: C | 1518.4

N#CCNC(=O)CS:

N#CCNC(=O)C[S-]: S | 1392.1
N#CC[N-]C(=O)CS: N | 1411.4
N#CCNC(=O)[CH-]S: C | 1469.0
N#C[CH-]NC(=O)CS: C | 1484.5

C#CCSC[N+](=O)[O-]:

C#CCS[CH-][N+](=O)[O-]: C | 1433.8
[C-]#CCSC[N+](=O)[O-]: C | 1515.0

C=CCC1NC1CC#N:

C=CCC1NC1[CH-]C#N: C | 1517.4
C=CCC1[N-]C1CC#N: N | 1548.5

CP(C)(=O)CC#N:

CP(C)(=O)[CH-]C#N: C | 1451.7

CC(=O)C1COC(N)C1:

[CH2-]C(=O)C1COC(N)C1: C | 1490.2
CC(=O)[C-]1COC(N)C1: C | 1514.0